Deprotonation enthalpies, computed (gas phase, 298.15 K, ±0.6 kcal/mol)

Cc1ccc(C2CCC2C=O)cc1

| ion formed | atom | deprotonation enthalpy (kcal/mol) |
| --- | --- | --- |
| Cc1ccc(C2CC[C-]2C=O)cc1 | C | 363.3 |

Cc1ccc(C2CCC2CCO)cc1

| ion formed | atom | deprotonation enthalpy (kcal/mol) |
| --- | --- | --- |
| Cc1ccc(C2CCC2CC[O-])cc1 | O | 369.0 |

Cc1ccc(C2CCC2N)cc1

| ion formed | atom | deprotonation enthalpy (kcal/mol) |
| --- | --- | --- |
| Cc1ccc(C2CCC2[NH-])cc1 | N | 387.0 |